Geometry of N#CC/C=C\[C@H]1C[C@@H]1C1CCC1, C11H15N (computed, isolated molecules, Å, at the energy minimum)

Rotational constants (GHz): 2.153, 0.347, 0.325

27
N#CC/C=C\[C@H]1C[C@@H]1C1CCC1
H -2.122 0.036 1.699
C -1.151 -0.140 2.157
H -0.702 0.818 2.421
H -1.069 -0.738 4.342
H -0.666 -1.775 0.808
H -1.414 0.890 -2.443
N -1.004 1.528 -5.490
C 0.589 -0.074 -0.914
C 0.901 -0.360 0.539
H -1.578 2.627 -2.618
C -0.134 -1.019 1.393
H -0.367 -0.444 -1.258
C -1.061 -1.139 3.331
H 2.636 -0.920 -0.736
H 0.524 -2.680 2.797
C -0.952 1.772 -2.880
H 1.119 -1.052 3.177
H -1.823 -1.914 3.250
C 0.289 -1.619 2.755
C 1.598 -1.136 -0.533
C 0.448 1.979 -2.368
C -0.986 1.632 -4.339
H 1.308 -2.167 -0.674
C 1.085 1.174 -1.513
H 2.087 1.461 -1.212
H 0.955 2.862 -2.732
H 1.490 0.399 1.042